Reaction thermochemistry (calculated, isolated molecules, 298.15 K, ±0.3 to 1.1 kcal/mol)

| reaction | type | reaction enthalpy (kcal/mol) | Gibbs energy of reaction (kcal/mol) |
| --- | --- | --- | --- |
| CNC(=O)CCC(C)=O + C#N (hydrogen cyanide) → CNC(=O)CCC(C)(O)C#N | addition of hydrogen cyanide to the carbonyl group | -12.7 | -0.5 |
| CNC(=O)CCC(C)=O + C (methane) → CCCC(C)=O + CNC=O | exchange of groups with methane | 10.7 | 8.1 |
| COP(=O)(OC)C1CC(CN)CO1 + O (water) → CO (methanol) + COP(=O)(O)C1CC(CN)CO1 | hydrolysis of the phosphate | 3.1 | 3.0 |
| COP(=O)(OC)C1CC(CN)CO1 + ClCl (chlorine) → COP(=O)(OC)C1CC(Cl)(CN)CO1 + Cl (hydrogen chloride) | chlorination of a saturated carbon | -32.8 | -31.6 |
| OCBr → O=CBr + [H][H] (hydrogen) | loss of hydrogen from the alcohol | 14.8 | 6.2 |
| OCBr + ClCl (chlorine) → OC(Cl)Br + Cl (hydrogen chloride) | chlorination of a saturated carbon | -28.4 | -27.9 |
| CS(=O)C=CC(=O)Cc1ccc(Cl)cc1 + Cl (hydrogen chloride) → CS(=O)CC(Cl)C(=O)Cc1ccc(Cl)cc1 | addition of hydrogen chloride to the C=C bond | -13.5 | -2.0 |
| CS(=O)C=CC(=O)Cc1ccc(Cl)cc1 + O (water) → CS(=O)C=CC(O)(O)Cc1ccc(Cl)cc1 | hydration of the carbonyl group | -5.8 | 6.1 |
| CCC1CC1COC + C (methane) → CCC1CC1C + COC (dimethyl ether) | exchange of groups with methane | 5.8 | 4.5 |
| CCC1CC1COC + [H][H] (hydrogen) → CCC(C)CCOC | opening of the three-membered ring with hydrogen | -34.7 | -26.6 |
| CC(C)(C)c1cnc(C(F)(F)F)nc1 + C (methane) → Cc1ncc(C(C)(C)C)cn1 + FC(F)F (fluoroform) | exchange of groups with methane | -0.6 | -3.0 |
| CC(C)(C)c1cnc(C(F)(F)F)nc1 + O[N+](=O)[O-] (nitric acid) → CC(C)(C)c1cnc(C(F)(F)F)nc1[N+](=O)[O-] + O (water) | nitration of the aromatic ring with nitric acid | -21.5 | -19.8 |
| C=CC=NB(O)O + [H][H] (hydrogen) → C=CCNB(O)O | hydrogenation of the C=N bond | -28.2 | -19.3 |
| C=CC=NB(O)O + C (methane) → C=C (ethylene) + CC=NB(O)O | exchange of groups with methane | 7.3 | 6.0 |
| COC(=O)c1cc(CN)n[nH]1 + O (water) → CO (methanol) + NCc1cc(C(=O)O)[nH]n1 | hydrolysis of the C(=O)-O bond | 5.1 | 4.0 |
| COC(=O)c1cc(CN)n[nH]1 + O[N+](=O)[O-] (nitric acid) → COC(=O)c1[nH]nc(CN)c1[N+](=O)[O-] + O (water) | nitration of the aromatic ring with nitric acid | -22.3 | -20.8 |
| O=C(Cc1cccnc1)N1CCc2nncnc2C1 + ClCl (chlorine) → O=C(Cc1ccc(Cl)nc1)N1CCc2nncnc2C1 + Cl (hydrogen chloride) | chlorination of the aromatic ring | -29.7 | -29.4 |
| O=C(Cc1cccnc1)N1CCc2nncnc2C1 + O[N+](=O)[O-] (nitric acid) → O=C(Cc1cccnc1[N+](=O)[O-])N1CCc2nncnc2C1 + O (water) | nitration of the aromatic ring with nitric acid | -26.3 | -25.1 |
| N#CC1(C(F)(F)F)CCCSC1 + C (methane) → CC1(C#N)CCCSC1 + FC(F)F (fluoroform) | exchange of groups with methane | 2.6 | 0.8 |
| N#CC1(C(F)(F)F)CCCSC1 + ClCl (chlorine) → N#CC1(C(F)(F)F)CCC(Cl)SC1 + Cl (hydrogen chloride) | chlorination of a saturated carbon | -29.3 | -28.6 |
| CC(C)(Cc1ccccc1)CC1CC1 + C (methane) → CC(C)CC1CC1 + CCc1ccccc1 (ethylbenzene) | exchange of groups with methane | 5.0 | 1.1 |
| CC(C)(Cc1ccccc1)CC1CC1 + [H][H] (hydrogen) → CCCCC(C)(C)Cc1ccccc1 | opening of the three-membered ring with hydrogen | -35.5 | -28.2 |
| COC1CC1C + ClCl (chlorine) → COC1(Cl)CC1C + Cl (hydrogen chloride) | chlorination of a saturated carbon | -31.9 | -31.2 |
| COC1CC1C + [H][H] (hydrogen) → COCC(C)C | opening of the three-membered ring with hydrogen | -37.2 | -29.3 |